Calculated geometry (gas phase, Å, at the energy minimum)

**C=C[C@H]1C[C@@H](C(C)(C)C)C[C@H]1O, C11H20O**

Rotational constants (GHz): 1.619, 0.602, 0.545

32
C=C[C@H]1C[C@@H](C(C)(C)C)C[C@H]1O C11H20O
H 0.66 0.33 -1.19
H -2.56 0.31 1.95
C -0.50 -1.24 1.03
H -1.53 1.51 2.73
H 2.17 -1.36 0.85
C -0.49 2.65 0.48
H 2.97 -2.73 -1.03
O -0.39 -2.12 -1.17
C 2.71 -1.15 -2.37
H 3.34 -1.61 -3.13
C 0.33 -2.07 0.06
C 2.50 -1.76 -1.20
C -0.01 0.23 0.87
C -1.93 0.96 -0.65
H 0.52 -3.09 0.42
C 1.09 0.17 -0.20
C -1.12 1.27 0.61
H -2.39 -0.02 -0.61
H 1.87 0.92 -0.05
H -2.85 2.03 1.68
H -1.26 3.41 0.37
C 1.62 -1.26 -0.10
H 0.46 0.53 1.81
H -1.55 -1.37 0.80
H -1.31 1.00 -1.54
H 0.17 2.71 -0.39
H -0.34 -1.59 2.05
H 2.28 -0.19 -2.60
H 0.24 -2.34 -1.87
H 0.10 2.89 1.37
C -2.07 1.28 1.81
H -2.72 1.71 -0.77

**C=C[C@H]1C[C@@H](C(C)(C)C)C[C@@H]1O, C11H20O**

Rotational constants (GHz): 1.699, 0.541, 0.467

32
C=C[C@H]1C[C@@H](C(C)(C)C)C[C@@H]1O C11H20O
C 0.74 1.26 1.19
H -2.48 -2.84 -0.49
C -0.08 -2.59 -1.71
C 0.25 2.52 1.81
H -0.70 2.90 1.44
H 1.63 0.91 1.73
C 1.14 1.44 -0.27
C 0.29 -0.83 0.03
H -2.31 -1.58 0.72
H -1.23 0.56 0.75
H 0.63 -2.13 -2.40
C -1.75 -2.27 0.09
H -0.89 -0.04 -2.40
C 0.91 3.23 2.73
C 1.32 0.01 -0.77
C -0.77 -1.55 -0.83
H 2.34 -0.30 -0.54
H -1.23 -2.97 0.74
H -2.27 -1.13 -2.33
H 1.20 -0.06 -1.85
H 0.46 -3.31 -1.10
H 0.52 4.16 3.12
C -0.29 0.13 1.09
H -0.82 -3.13 -2.31
H -2.11 0.15 -1.13
O 2.33 2.18 -0.46
H -0.47 -0.35 2.04
H 1.86 2.88 3.12
H 2.21 3.03 -0.04
H 0.83 -1.62 0.55
C -1.55 -0.58 -1.72
H 0.31 1.92 -0.80